Bond strengths of NCC1CCOCC1 (calculated, isolated molecules, 298.15 K, ±1.9 kJ/mol)

bond: radicals formed, bond dissociation enthalpy (kJ/mol)
C-H: NCC1[CH]COCC1 + [H], 420.7
N-H: [NH]CC1CCOCC1 + [H], 415.0
C-H: NC[C]1CCOCC1 + [H], 408.3
C-H: NCC1C[CH]OCC1 + [H], 402.1
C-H: N[CH]C1CCOCC1 + [H], 386.0
C-N: [NH2] + [CH2]C1CCOCC1, 358.6
C-C: [CH2]N + [CH]1CCOCC1, 342.0